One bond to hydrogen stretched or pressed, calculated positions (Å) and forces (kJ/mol/Å, ±0.9). Atoms in the order of the SMILES, hydrogens last

molecule	bond	relaxed length (Å)	length (Å)	force on H, away from its neighbour (kJ/mol/Å)	energy above the relaxed shape (kJ/mol)
C=C[C@H](OC/C=C/C(C)C)B(O)O	C9–H23	1.089	1.199	-256.6	15.6

C=C[C@H](OC/C=C/C(C)C)B(O)O:

{"atoms": ["C", "C", "C", "O", "C", "C", "C", "C", "C", "C", "B", "O", "O", "H", "H", "H", "H", "H", "H", "H", "H", "H", "H", "H", "H", "H", "H", "H", "H", "H"],
 "positions": [[2.949, 3.216, 0.578], [2.573, 1.94, 0.627], [2.209, 1.125, -0.577], [0.935, 0.487, -0.414], [-0.146, 1.392, -0.461], [-1.437, 0.688, -0.202], [-1.566, -0.599, 0.118], [-2.875, -1.285, 0.368], [-3.097, -2.393, -0.659], [-2.919, -1.857, 1.784], [3.24, -0.048, -0.884], [4.561, 0.243, -1.003], [2.791, -1.317, -1.046], [3.244, 3.752, 1.468], [2.987, 3.751, -0.362], [2.538, 1.419, 1.578], [2.173, 1.791, -1.45], [-0.001, 2.189, 0.277], [-0.177, 1.873, -1.448], [-2.322, 1.31, -0.286], [-0.675, -1.212, 0.206], [-3.674, -0.547, 0.263], [-3.101, -1.954, -1.775], [-4.046, -2.901, -0.484], [-2.302, -3.139, -0.592], [-2.787, -1.074, 2.53], [-2.121, -2.59, 1.921], [-3.868, -2.357, 1.97], [5.08, -0.536, -1.214], [1.834, -1.323, -0.934]],
 "forces": [[0.8, 0.4, 3.2], [-0.7, -0.6, -1.4], [1.3, -2.0, 2.2], [-0.1, -0.5, -0.3], [-1.4, 0.2, -1.3], [1.7, -4.8, 2.3], [-1.3, 4.9, -2.0], [1.1, 4.5, -9.4], [-1.4, 84.5, -210.0], [2.6, -4.5, -1.4], [1.7, 0.2, -0.7], [-0.5, -1.0, -0.3], [0.5, 0.1, 0.5], [-0.2, -0.2, -1.0], [0.1, 0.9, -1.2], [0.1, 0.2, 0.1], [-0.7, 1.4, -1.4], [0.0, 0.0, -0.3], [0.3, 0.3, 1.5], [-1.8, 1.4, -0.4], [1.3, -0.9, 0.8], [0.4, 0.7, 0.3], [0.9, -95.8, 238.1], [0.0, 4.2, -8.8], [0.1, 4.6, -9.2], [-0.4, 0.4, -1.1], [-1.1, 1.4, 0.1], [-1.6, -0.6, 0.9], [-0.6, 0.8, 0.4], [-1.0, -0.1, 0.0]]}